Tautomers (computed, isolated molecules, 298.15 K, machine-learned potential, ±2 kJ/mol)

tautomer A                       tautomer B                     ΔH (A to B) (kJ/mol)  ΔG (A to B) (kJ/mol)
CC(=O)C1=C(O)OC(Cl)C1            CC(=O)C1CC(Cl)OC1=O            -39                   -40
C=C(O)C1CC(Cl)OC1=O              CC(=O)C1CC(Cl)OC1=O            -47                   -51
C=C(O)C1=C(O)OC(Cl)C1            CC(=O)C1CC(Cl)OC1=O            -115                  -118
CC(O)=C1CC(Cl)OC1=O              CC(=O)C1CC(Cl)OC1=O            -1                    -4
CC(O)=C1CC(N(C)C)C(=O)O1         CC(=O)C1CC(N(C)C)C(=O)O1       -32                   -34
CC(=O)C1CC(N(C)C)=C(O)O1         CC(=O)C1CC(N(C)C)C(=O)O1       -88                   -88
C=C(O)C1CC(N(C)C)C(=O)O1         CC(=O)C1CC(N(C)C)C(=O)O1       -46                   -48
CC(O)=C1CC(N(C)C)=C(O)O1         CC(=O)C1CC(N(C)C)C(=O)O1       -122                  -121
CC(O)=C1CC(N)C(=O)O1             CC(=O)C1CC(N)C(=O)O1           -34                   -33
CC(=O)C1CC(=N)C(O)O1             CC(=O)C1CC(N)C(=O)O1           -75                   -76
C=C(O)C1CC(N)=C(O)O1             CC(=O)C1CC(N)C(=O)O1           -146                  -145
CC(O)=C1C=C(N)C(O)O1             CC(=O)C1CC(N)C(=O)O1           -91                   -90
C=C(O)C1=C(O)OC(N)C1             CC(=O)C1CC(N)OC1=O             -121                  -121
CC(O)=C1CC(N)OC1=O               CC(=O)C1CC(N)OC1=O             -5                    -5
C=C(O)C1CC(N)OC1=O               CC(=O)C1CC(N)OC1=O             -54                   -56
CC(=O)C1=C(O)OC(N)C1             CC(=O)C1CC(N)OC1=O             -39                   -36
C=C(O)C1CC(S(C)(=O)=O)=C(O)O1    CC(=O)C1CC(S(C)(=O)=O)C(=O)O1  -110                  -111
CC(O)=C1CC(S(C)(=O)=O)C(=O)O1    CC(=O)C1CC(S(C)(=O)=O)C(=O)O1  -40                   -39
C=C(O)C1CC(S(C)(=O)=O)C(=O)O1    CC(=O)C1CC(S(C)(=O)=O)C(=O)O1  -46                   -46
CC(=O)C1CC(S(C)(=O)=O)=C(O)O1    CC(=O)C1CC(S(C)(=O)=O)C(=O)O1  -62                   -62
C=C(O)C1CC(S)=C(O)O1             CC(=O)C1CC(S)C(=O)O1           -126                  -127
CC(=O)C1CC(S)=C(O)O1             CC(=O)C1CC(S)C(=O)O1           -79                   -79
C=C(O)C1C=C(S)C(O)O1             CC(=O)C1CC(S)C(=O)O1           -129                  -131
CC(=O)C1CC(=S)C(O)O1             CC(=O)C1CC(S)C(=O)O1           -98                   -101
CC(=O)C1=C(O)OC(=[N+]([O-])O)C1  CC(=O)C1CC([N+](=O)[O-])OC1=O  -103                  -103
CC(=O)C1=C(O)OC([N+](=O)[O-])C1  CC(=O)C1CC([N+](=O)[O-])OC1=O  -42                   -43
CC(O)=C1CC(=[N+]([O-])O)OC1=O    CC(=O)C1CC([N+](=O)[O-])OC1=O  -63                   -65
C=C(O)C1CC(=[N+]([O-])O)OC1=O    CC(=O)C1CC([N+](=O)[O-])OC1=O  -120                  -123
C=C(O)C1CC(c2ccccc2)=C(O)O1      CC(=O)C1CC(c2ccccc2)C(=O)O1    -124                  -122
CC(O)=C1CC(c2ccccc2)=C(O)O1      CC(=O)C1CC(c2ccccc2)C(=O)O1    -112                  -108
CC(O)=C1CC(c2ccccc2)C(=O)O1      CC(=O)C1CC(c2ccccc2)C(=O)O1    -34                   -32
CC(=O)C1CC(c2ccccc2)=C(O)O1      CC(=O)C1CC(c2ccccc2)C(=O)O1    -78                   -74
C=C(O)C1CC(c2ccccc2)OC1=O        CC(=O)C1CC(c2ccccc2)OC1=O      -46                   -50
C=C(O)C1=C(O)OC(c2ccccc2)C1      CC(=O)C1CC(c2ccccc2)OC1=O      -119                  -121
CC(O)=C1CC(c2ccccc2)OC1=O        CC(=O)C1CC(c2ccccc2)OC1=O      -3                    -5
CC(=O)C1=C(O)OC(c2ccccc2)C1      CC(=O)C1CC(c2ccccc2)OC1=O      -38                   -39
CC(O)=NC1CC(Br)=C(O)O1           CC(=O)NC1CC(Br)C(=O)O1         -139                  -140
CC(=O)NC1CC(Br)=C(O)O1           CC(=O)NC1CC(Br)C(=O)O1         -98                   -94
C=C(O)NC1CC(Br)C(=O)O1           CC(=O)NC1CC(Br)C(=O)O1         -93                   -95
CC(O)=NC1CC(Br)C(=O)O1           CC(=O)NC1CC(Br)C(=O)O1         -42                   -44
CC(=O)NC1=C(O)OC(C#N)C1          CC(=O)NC1CC(C#N)OC1=O          -78                   -81
C=C(O)NC1=C(O)OC(C#N)C1          CC(=O)NC1CC(C#N)OC1=O          -192                  -197
CC(O)=NC1=C(O)OC(C#N)C1          CC(=O)NC1CC(C#N)OC1=O          -143                  -145
CC(O)=NC1CC(C#N)OC1=O            CC(=O)NC1CC(C#N)OC1=O          -49                   -54
C=C(O)NC1CC(C(=O)O)=C(O)O1       CC(=O)NC1CC(C(=O)O)C(=O)O1     -142                  -147
CC(=O)NC1CC(C(=O)O)=C(O)O1       CC(=O)NC1CC(C(=O)O)C(=O)O1     -48                   -48
C=C(O)NC1CC(C(=O)O)C(=O)O1       CC(=O)NC1CC(C(=O)O)C(=O)O1     -98                   -102
CC(O)=NC1CC(C(=O)O)=C(O)O1       CC(=O)NC1CC(C(=O)O)C(=O)O1     -90                   -94